Vibrations (calculated, isolated molecules, harmonic)

CC(=O)B(O)O, C2H5BO3:

Frequencies (harmonic, cm-1): 76, 122, 177, 329, 330, 430, 531, 594, 678, 684, 697, 967, 1013, 1020, 1054, 1185, 1381, 1422, 1464, 1474, 1487, 1711, 3040, 3109, 3157, 3780, 3849
Zero-point energy: 214 kJ/mol
Entropy at 298.15 K (vibrations below 60 cm^-1 counted as 60): 340.5 J/(mol K)
Rotational constants (GHz): 5.194, 3.129, 1.976

CC(=O)Br, C2H3BrO:

Frequencies (harmonic, cm-1): 138, 300, 350, 493, 577, 962, 1043, 1117, 1394, 1471, 1475, 1867, 3064, 3150, 3172
Zero-point energy: 123 kJ/mol
Entropy at 298.15 K (vibrations below 60 cm^-1 counted as 60): 305.8 J/(mol K)
Rotational constants (GHz): 10.174, 3.044, 2.377

CC(=O)C(=O)CC(F)(F)F, C5H5F3O2:

Frequencies (harmonic, cm-1): 38, 46, 105, 120, 124, 210, 306, 335, 339, 350, 518, 536, 540, 576, 616, 668, 829, 868, 903, 948, 1032, 1066, 1136, 1184, 1274, 1307, 1309, 1402, 1426, 1447, 1466, 1472, 1771, 1782, 3058, 3087, 3129, 3133, 3177
Zero-point energy: 261 kJ/mol
Entropy at 298.15 K (vibrations below 60 cm^-1 counted as 60): 419.9 J/(mol K)
Rotational constants (GHz): 2.837, 0.736, 0.656

CC(=O)C(=O)CC1CC1, C7H10O2:

Frequencies (harmonic, cm-1): 38, 58, 88, 120, 147, 238, 307, 330, 382, 428, 536, 547, 670, 743, 782, 819, 842, 906, 933, 974, 1007, 1037, 1055, 1084, 1092, 1143, 1165, 1206, 1226, 1256, 1297, 1336, 1401, 1413, 1466, 1471, 1472, 1479, 1518, 1758, 1767, 3058, 3066, 3127, 3130, 3147, 3152, 3168, 3174, 3235, 3248
Zero-point energy: 413 kJ/mol
Entropy at 298.15 K (vibrations below 60 cm^-1 counted as 60): 409.0 J/(mol K)
Rotational constants (GHz): 2.845, 1.096, 0.913

CC(=O)C(C)=O, C4H6O2:

Frequencies (harmonic, cm-1): 54, 119, 120, 238, 344, 362, 529, 542, 617, 701, 924, 970, 1020, 1074, 1146, 1310, 1396, 1408, 1466, 1467, 1470, 1474, 1766, 1772, 3058, 3058, 3129, 3129, 3175, 3176
Zero-point energy: 245 kJ/mol
Entropy at 298.15 K (vibrations below 60 cm^-1 counted as 60): 341.7 J/(mol K)
Rotational constants (GHz): 5.326, 3.408, 2.132

CC(=O)C(F)(F)F, C3H3F3O:

Frequencies (harmonic, cm-1): 22, 111, 229, 233, 364, 426, 502, 566, 626, 629, 778, 980, 1048, 1140, 1188, 1259, 1360, 1410, 1478, 1481, 1818, 3058, 3132, 3178
Zero-point energy: 162 kJ/mol
Entropy at 298.15 K (vibrations below 60 cm^-1 counted as 60): 348.7 J/(mol K)
Rotational constants (GHz): 3.685, 2.470, 2.021